# Reaction energies, computed (gas phase, 298.15 K, ±0.6 to 1.2 kcal/mol)

reaction: type, reaction enthalpy (kcal/mol)
O=[N+]([O-])c1cnc(CCc2cnc3n[nH]nc3c2)c2onnc12 + water (O) -> c1cc2nnoc2c(CCc2cnc3n[nH]nc3c2)n1 + nitric acid (O[N+](=O)[O-]): reverse of the nitration of the aromatic ring with nitric acid, 21.8
CCc1nccc2nnoc12 + Cc1cnc2n[nH]nc2c1 -> c1cc2nnoc2c(CCc2cnc3n[nH]nc3c2)n1 + methane (C): reverse of the exchange of groups with methane, -3.8
CCc1cnc2n[nH]nc2c1 + Cc1nccc2nnoc12 -> c1cc2nnoc2c(CCc2cnc3n[nH]nc3c2)n1 + methane (C): reverse of the exchange of groups with methane, -3.8
Clc1nc2n[nH]nc2cc1CCc1nccc2nnoc12 + hydrogen chloride (Cl) -> c1cc2nnoc2c(CCc2cnc3n[nH]nc3c2)n1 + chlorine (ClCl): reverse of the chlorination of the aromatic ring, 31.0
O=[N+]([O-])c1c(CCc2nccc3nnoc23)cnc2n[nH]nc12 + water (O) -> c1cc2nnoc2c(CCc2cnc3n[nH]nc3c2)n1 + nitric acid (O[N+](=O)[O-]): reverse of the nitration of the aromatic ring with nitric acid, 23.5
ClC(Cc1cnc2n[nH]nc2c1)c1nccc2nnoc12 + hydrogen chloride (Cl) -> c1cc2nnoc2c(CCc2cnc3n[nH]nc3c2)n1 + chlorine (ClCl): reverse of the chlorination of a saturated carbon, 27.2
Clc1cnc(CCc2cnc3n[nH]nc3c2)c2onnc12 + hydrogen chloride (Cl) -> c1cc2nnoc2c(CCc2cnc3n[nH]nc3c2)n1 + chlorine (ClCl): reverse of the chlorination of the aromatic ring, 26.0
ClC(Cc1nccc2nnoc12)c1cnc2n[nH]nc2c1 + hydrogen chloride (Cl) -> c1cc2nnoc2c(CCc2cnc3n[nH]nc3c2)n1 + chlorine (ClCl): reverse of the chlorination of a saturated carbon, 28.5
CS(=O)(=O)c1cc(-c2cccc([N+](=O)[O-])c2)n[nH]1 + water (O) -> CS(=O)(=O)c1cc(-c2ccccc2)n[nH]1 + nitric acid (O[N+](=O)[O-]): reverse of the nitration of the aromatic ring with nitric acid, 30.3
O=S(=O)(CCl)c1cc(-c2ccccc2)n[nH]1 + hydrogen chloride (Cl) -> CS(=O)(=O)c1cc(-c2ccccc2)n[nH]1 + chlorine (ClCl): reverse of the chlorination of a saturated carbon, 22.9
CS(=O)(=O)c1cc(-c2cccc(Cl)c2)n[nH]1 + hydrogen chloride (Cl) -> CS(=O)(=O)c1cc(-c2ccccc2)n[nH]1 + chlorine (ClCl): reverse of the chlorination of the aromatic ring, 29.3
CS(=O)(=O)c1cc(-c2ccc(Cl)cc2)n[nH]1 + hydrogen chloride (Cl) -> CS(=O)(=O)c1cc(-c2ccccc2)n[nH]1 + chlorine (ClCl): reverse of the chlorination of the aromatic ring, 29.3
CS(=O)(=O)c1[nH]nc(-c2ccccc2)c1[N+](=O)[O-] + water (O) -> CS(=O)(=O)c1cc(-c2ccccc2)n[nH]1 + nitric acid (O[N+](=O)[O-]): reverse of the nitration of the aromatic ring with nitric acid, 21.9
COC(=O)N1CCC(S(=O)(=O)CCl)CC1 + hydrogen chloride (Cl) -> COC(=O)N1CCC(S(C)(=O)=O)CC1 + chlorine (ClCl): reverse of the chlorination of a saturated carbon, 23.2
COC(=O)N1CCC(S(C)(=O)=O)C(Cl)C1 + hydrogen chloride (Cl) -> COC(=O)N1CCC(S(C)(=O)=O)CC1 + chlorine (ClCl): reverse of the chlorination of a saturated carbon, 28.8
methanol (CO) + CS(=O)(=O)C1CCN(C(=O)O)CC1 -> COC(=O)N1CCC(S(C)(=O)=O)CC1 + water (O): reverse of the hydrolysis of the C(=O)-O bond, -4.2
CS(=O)(=O)CCCCS -> CS(=O)(=O)C1CCC1S + hydrogen ([H][H]): reverse of the opening of the four-membered ring with hydrogen, 29.7
CCC(CS)S(C)(=O)=O -> CS(=O)(=O)C1CCC1S + hydrogen ([H][H]): reverse of the opening of the four-membered ring with hydrogen, 30.4
CS(=O)(=O)C1CC(Cl)C1S + hydrogen chloride (Cl) -> CS(=O)(=O)C1CCC1S + chlorine (ClCl): reverse of the chlorination of a saturated carbon, 30.2
CS(=O)(=O)C1CCC1(S)Cl + hydrogen chloride (Cl) -> CS(=O)(=O)C1CCC1S + chlorine (ClCl): reverse of the chlorination of a saturated carbon, 27.2
aminomethylacetylene (C#CCN) + CC(C)(C)CNC(=O)O -> C#CCNC(=O)NCC(C)(C)C + water (O): reverse of the hydrolysis of the C(=O)-N bond, -1.5
C#CCNC(=O)NCC(C)C + ethane (CC) -> C#CCNC(=O)NCC(C)(C)C + methane (C): reverse of the exchange of groups with methane, -5.3
C#CCNC(=O)O + CC(C)(C)CN -> C#CCNC(=O)NCC(C)(C)C + water (O): reverse of the hydrolysis of the C(=O)-N bond, -4.7
C#CC(Cl)NC(=O)NCC(C)(C)C + hydrogen chloride (Cl) -> C#CCNC(=O)NCC(C)(C)C + chlorine (ClCl): reverse of the chlorination of a saturated carbon, 29.1
C=CCNC(=O)NCC(C)(C)C -> C#CCNC(=O)NCC(C)(C)C + hydrogen ([H][H]): reverse of the hydrogenation of the C#C bond to C=C, 42.3
C#CCNC(=O)NC(Cl)C(C)(C)C + hydrogen chloride (Cl) -> C#CCNC(=O)NCC(C)(C)C + chlorine (ClCl): reverse of the chlorination of a saturated carbon, 31.9
O=[N+]([O-])CC(Cl)(Br)c1cccs1 + hydrogen chloride (Cl) -> O=[N+]([O-])CC(Br)c1cccs1 + chlorine (ClCl): reverse of the chlorination of a saturated carbon, 21.4
NC(C[N+](=O)[O-])c1cccs1 + hydrogen bromide (Br) -> O=[N+]([O-])CC(Br)c1cccs1 + ammonia (N): reverse of the exchange of bromine for amino, -1.5
O=[N+]([O-])C=Cc1cccs1 + hydrogen bromide (Br) -> O=[N+]([O-])CC(Br)c1cccs1: reverse of the loss of hydrogen bromide, -11.8
NCC(Br)c1cccs1 + 2 water (O) -> O=[N+]([O-])CC(Br)c1cccs1 + 3 hydrogen ([H][H]): reverse of the reduction of the nitro group with hydrogen, 106.5
O=[N+]([O-])CC(Br)c1ccc(Cl)s1 + hydrogen chloride (Cl) -> O=[N+]([O-])CC(Br)c1cccs1 + chlorine (ClCl): reverse of the chlorination of the aromatic ring, 24.9
CC(Br)c1cccs1 + nitromethane (C[N+](=O)[O-]) -> O=[N+]([O-])CC(Br)c1cccs1 + methane (C): reverse of the exchange of groups with methane, -1.7
O=[N+]([O-])CC(Cl)c1cccs1 + hydrogen bromide (Br) -> O=[N+]([O-])CC(Br)c1cccs1 + hydrogen chloride (Cl): reverse of the exchange of bromine for chlorine, -2.4
O=[N+]([O-])CC(Br)c1cc(Cl)cs1 + hydrogen chloride (Cl) -> O=[N+]([O-])CC(Br)c1cccs1 + chlorine (ClCl): reverse of the chlorination of the aromatic ring, 26.9